Calculated conformers (gas phase, atoms numbered as in the SMILES, hydrogens last, from a machine-learned potential, ±0.4 kJ/mol)

C=CCCC(=C=O)C(F)F

conformer: shape, ΔE (kJ/mol)
1: C1-C2-C3-C4 111°; C2-C3-C4-C5 -68°; C3-C4-C5-C6 89°; C4-C5-C8-F9 -58°, 0.00
2: C1-C2-C3-C4 118°; C2-C3-C4-C5 179°; C3-C4-C5-C6 4°; C4-C5-C8-F9 59°, 2.53
3: C1-C2-C3-C4 0°; C2-C3-C4-C5 180°; C3-C4-C5-C6 0°; C4-C5-C8-F9 57°, 3.48
4: C1-C2-C3-C4 108°; C2-C3-C4-C5 -68°; C3-C4-C5-C6 89°; C4-C5-C8-F9 64°, 3.62

COC(=O)C1(S(=O)(=O)Nc2ccccc2P(C)C)CCOCC1

1: C1-O2-C3-O4 4°; O2-C3-C5-S6 93°; C3-C5-S6-O7 -172°; C5-S6-N9-C10 73°; S6-N9-C10-C11 39°; C3 on C5 axial; S6 on C5 equatorial, 0.00
2: C1-O2-C3-O4 -4°; O2-C3-C5-S6 -80°; C3-C5-S6-O7 69°; C5-S6-N9-C10 -74°; S6-N9-C10-C11 -48°; C3 on C5 axial; S6 on C5 equatorial, 7.23
3: C1-O2-C3-O4 -1°; O2-C3-C5-S6 -97°; C3-C5-S6-O7 -177°; C5-S6-N9-C10 -68°; S6-N9-C10-C11 -41°, 17.12
4: C1-O2-C3-O4 -3°; O2-C3-C5-S6 -76°; C3-C5-S6-O7 76°; C5-S6-N9-C10 120°; S6-N9-C10-C11 -56°; C3 on C5 axial; S6 on C5 equatorial, 17.47
5: C1-O2-C3-O4 3°; O2-C3-C5-S6 77°; C3-C5-S6-O7 -66°; C5-S6-N9-C10 -72°; S6-N9-C10-C11 -45°, 22.88

C[Si](C)(C)CCc1ccncc1

1: C1-Si2-C5-C6 -47°; Si2-C5-C6-C7 -61°; C5-C6-C7-C8 116°, 0.00
2: C1-Si2-C5-C6 180°; Si2-C5-C6-C7 180°; C5-C6-C7-C8 89°, 0.40
3: C1-Si2-C5-C6 -64°; Si2-C5-C6-C7 178°; C5-C6-C7-C8 82°, 0.57

CN(C)CCc1cccc(O)c1

1: C1-N2-C4-C5 171°; N2-C4-C5-C6 -174°; C4-C5-C6-C7 91°; C9-C10-O11-H26 0°, 0.00
2: C1-N2-C4-C5 68°; N2-C4-C5-C6 174°; C4-C5-C6-C7 87°; C9-C10-O11-H26 -180°, 0.08
3: C1-N2-C4-C5 -69°; N2-C4-C5-C6 -176°; C4-C5-C6-C7 -87°; C9-C10-O11-H26 0°, 0.13
4: C1-N2-C4-C5 75°; N2-C4-C5-C6 72°; C4-C5-C6-C7 109°; C9-C10-O11-H26 -179°, 1.37
5: C1-N2-C4-C5 164°; N2-C4-C5-C6 -68°; C4-C5-C6-C7 79°; C9-C10-O11-H26 0°, 2.91

O[C@@H](N[C@@]12CCC[C@@H]1CCO2)[C@@]12CCCOCC[C@H]1SCC2

1: H23-O1-C2-N3 46°; O1-C2-N3-C4 -74°; C2-N3-C4-C5 177°; O1-C2-C12-C13 65°; hydrogen bond O1-H···O11 1.92 Å, 0.00
2: H23-O1-C2-N3 32°; O1-C2-N3-C4 -80°; C2-N3-C4-C5 -170°; O1-C2-C12-C13 59°; hydrogen bond O1-H···O11 1.98 Å, 8.11
3: H23-O1-C2-N3 49°; O1-C2-N3-C4 -77°; C2-N3-C4-C5 169°; O1-C2-C12-C13 -63°; hydrogen bond O1-H···O11 1.95 Å, 8.40
4: H23-O1-C2-N3 69°; O1-C2-N3-C4 -37°; C2-N3-C4-C5 88°; O1-C2-C12-C13 -53°; hydrogen bond O1-H···O11 2.04 Å, 15.78
5: H23-O1-C2-N3 40°; O1-C2-N3-C4 -70°; C2-N3-C4-C5 173°; O1-C2-C12-C13 78°; hydrogen bond O1-H···O11 1.91 Å, 29.68

O[C@@H](N[C@@]12CCC[C@@H]1CCO2)[C@]12CCCOCC[C@@H]1SCC2

1: H23-O1-C2-N3 -26°; O1-C2-N3-C4 -88°; C2-N3-C4-C5 64°; O1-C2-C12-C13 -67°; hydrogen bond N3-H···O16 1.98 Å, 0.00
2: H23-O1-C2-N3 70°; O1-C2-N3-C4 -48°; C2-N3-C4-C5 95°; O1-C2-C12-C13 62°; hydrogen bond O1-H···O11 2.12 Å, 6.42
3: H23-O1-C2-N3 -161°; O1-C2-N3-C4 -83°; C2-N3-C4-C5 58°; O1-C2-C12-C13 -178°, 11.79
4: H23-O1-C2-N3 38°; O1-C2-N3-C4 -70°; C2-N3-C4-C5 173°; O1-C2-C12-C13 65°; hydrogen bond O1-H···O11 1.89 Å, 12.04
5: H23-O1-C2-N3 -161°; O1-C2-N3-C4 -71°; C2-N3-C4-C5 -67°; O1-C2-C12-C13 -173°, 14.61